Conformers, calculated (gas phase, atoms numbered as in the SMILES, hydrogens last, machine-learned potential, ±0.1 kcal/mol)

O=C1NC(=O)[C@H]([N+](=O)[O-])[C@@H]1C(F)F:

conformer: shape, ΔE (kcal/mol)
- 1: C4-C6-N7-O8 -70°; C6-C10-C11-F12 41°, 0.00
- 2: C4-C6-N7-O8 145°; C6-C10-C11-F12 64°, 1.75
- 3: C4-C6-N7-O8 -22°; C6-C10-C11-F12 -72°, 2.81
- 4: C4-C6-N7-O8 150°; C6-C10-C11-F12 -73°, 3.27

O=C1NC(=O)[C@@H](CO)[C@H]1[N+](=O)[O-]:

- 1: C4-C6-C7-O8 -67°; C6-C7-O8-H17 60°; C6-C9-N10-O11 -106°; hydrogen bond O8-H···O5 2.16 Å, 0.00
- 2: C4-C6-C7-O8 49°; C6-C7-O8-H17 80°; C6-C9-N10-O11 72°; hydrogen bond O8-H···O11 2.02 Å, 0.32
- 3: C4-C6-C7-O8 -179°; C6-C7-O8-H17 -171°; C6-C9-N10-O11 -128°, 0.85
- 4: C4-C6-C7-O8 52°; C6-C7-O8-H17 -76°; C6-C9-N10-O11 93°, 1.52
- 5: C4-C6-C7-O8 -91°; C6-C7-O8-H17 155°; C6-C9-N10-O11 52°, 3.47

O=C1NC(=O)[C@H]([N+](=O)[O-])[C@H]1OC(F)(F)F:

- 1: C4-C6-N7-O8 103°; C6-C10-O11-C12 -91°; C10-O11-C12-F13 -63°, 0.00
- 2: C4-C6-N7-O8 -72°; C6-C10-O11-C12 77°; C10-O11-C12-F13 -20°, 2.95

O=C1NC(=O)[C@@H](OC(F)(F)F)[C@H]1[N+](=O)[O-]:

- 1: C4-C6-O7-C8 -142°; C6-O7-C8-F9 -56°; C6-C12-N13-O14 -114°, 0.00
- 2: C4-C6-O7-C8 -77°; C6-O7-C8-F9 93°; C6-C12-N13-O14 63°, 2.38

O=C1NC(=O)[C@H](c2ccc(C(F)(F)F)cc2)[C@@H]1F:

- 1: C4-C6-C7-C8 -46°; C9-C10-C11-F12 149°, 0.00
- 2: C4-C6-C7-C8 -76°; C9-C10-C11-F12 -155°, 0.20
- 3: C4-C6-C7-C8 -140°; C9-C10-C11-F12 33°, 1.38

O=C1NC(=O)[C@H](c2ccc(Cl)cc2)[C@H]1B(O)O:

- 1: C4-C6-C7-C8 -23°; C6-C14-B15-O16 154°; C14-B15-O16-H25 -5°; C14-B15-O17-H26 -179°; hydrogen bond O16-H···O1 2.02 Å, 0.00
- 2: C4-C6-C7-C8 -57°; C6-C14-B15-O16 143°; C14-B15-O16-H25 -1°; C14-B15-O17-H26 -3°; hydrogen bond O16-H···O1 2.01 Å, 3.40
- 3: C4-C6-C7-C8 -54°; C6-C14-B15-O16 -143°; C14-B15-O16-H25 -176°; C14-B15-O17-H26 178°, 7.53